Calculated isomers (isolated molecules, 298.15 K):

C8H15O4P (±0.02 eV):

isomer,ΔH relative to the lowest isomer listed (eV)
COP(=O)(OC)O/C=C\CC1CC1,2.267
CC(=O)[C@@H]1CCC[C@H](P(=O)(O)O)C1,0.000
CC(=O)O[C@@H](CC(=O)O)CP(C)C,2.541
C#CCC[C@@H](C)OP(=O)(OC)OC,2.322
COP(=O)(CC(=O)CC1CC1)OC,2.243
COC(=O)[C@@H](CP(C)C)OC(C)=O,3.119
COC(=O)CC(=O)C[C@@H](O)P(C)C,3.652
CC(=O)O[C@@H](CCC(=O)O)P(C)C,2.645

C8H11BO3 (±0.01 eV):

isomer,ΔH relative to the lowest isomer listed (eV)
OB(O)[C@H]1C=C[C@H]([C@@H]2CO2)C=C1,0.009
OB(O)[C@H]1C=C[C@@H]([C@@H]2CO2)C=C1,0.000